Isomers, calculated (gas phase, 298.15 K, ±1 kJ/mol):

C6H12BNO2:

isomer: enthalpy above the lowest of these (kJ/mol)
C=C[C@H](N/C=C/C)B(O)O: 105.5
C=CCC/C(=N\C)B(O)O: 93.2
C=C[C@H](C)N/C=C\B(O)O: 73.6
C=CC/C(CB(O)O)=N\C: 67.5
CC(C)/C=C/C=N/B(O)O: 0.0

C4H5N5O3S:

NS(=O)(=O)c1nncc(/C=N\O)n1: 11.5
NS(=O)(=O)c1nncc(/C=N/O)n1: 0.0

C6H9F3O4S:

CC(=O)O[C@H](COC(F)(F)F)[S@@](C)=O: 0.6
CC(=O)O[C@H](COC(F)(F)F)[S@](C)=O: 0.0